Conformers (computed, gas phase, atoms numbered as in the SMILES, hydrogens last, ±0.004 eV):

Cc1ccc(CC(=O)O)s1:

conformer	shape	ΔE (eV)
1	C4-C5-C6-C7 105°; C5-C6-C7-O8 -4°; C6-C7-O9-H18 179°	0.000
2	C4-C5-C6-C7 90°; C5-C6-C7-O8 97°; C6-C7-O9-H18 177°	0.003
3	C4-C5-C6-C7 92°; C5-C6-C7-O8 160°; C6-C7-O9-H18 5°	0.082
4	C4-C5-C6-C7 104°; C5-C6-C7-O8 -2°; C6-C7-O9-H18 -1°	0.226

CP(C)C(=O)[C@@H]1CO1:

conformer	shape	ΔE (eV)
1	C1-P2-C4-O5 -8°; P2-C4-C6-C7 54°	0.000
2	C1-P2-C4-O5 -124°; P2-C4-C6-C7 -137°	0.129

CC(C)c1c(Br)n[nH]c1SC[C@@]1(S(N)(=O)=O)CC[C@@H]1Br:

conformer	shape	ΔE (eV)
1	C1-C2-C4-C5 63°; N8-C9-S10-C11 94°; C9-S10-C11-C12 -59°; S10-C11-C12-S13 -52°; C11-C12-S13-N14 -46°; hydrogen bond N8-H···O16 2.05 Å	0.000
2	C1-C2-C4-C5 110°; N8-C9-S10-C11 89°; C9-S10-C11-C12 -58°; S10-C11-C12-S13 -54°; C11-C12-S13-N14 -47°; hydrogen bond N8-H···O15 2.00 Å	0.001
3	C1-C2-C4-C5 57°; N8-C9-S10-C11 -68°; C9-S10-C11-C12 -89°; S10-C11-C12-S13 -175°; C11-C12-S13-N14 -60°	0.054
4	C1-C2-C4-C5 63°; N8-C9-S10-C11 -93°; C9-S10-C11-C12 61°; S10-C11-C12-S13 53°; C11-C12-S13-N14 158°; hydrogen bond N8-H···O16 2.05 Å	0.083
5	C1-C2-C4-C5 116°; N8-C9-S10-C11 -49°; C9-S10-C11-C12 -80°; S10-C11-C12-S13 -177°; C11-C12-S13-N14 -60°	0.087

CC(C)c1c(Br)n[nH]c1SC[C@@]1(S(N)(=O)=O)CC[C@H]1Br:

conformer	shape	ΔE (eV)
1	C1-C2-C4-C5 111°; N8-C9-S10-C11 90°; C9-S10-C11-C12 -63°; S10-C11-C12-S13 -49°; C11-C12-S13-N14 -35°; hydrogen bond N8-H···O16 1.97 Å	0.000
2	C1-C2-C4-C5 124°; N8-C9-S10-C11 -94°; C9-S10-C11-C12 101°; S10-C11-C12-S13 -70°; C11-C12-S13-N14 -42°; hydrogen bond N8-H···O15 2.02 Å	0.030
3	C1-C2-C4-C5 -64°; N8-C9-S10-C11 96°; C9-S10-C11-C12 -66°; S10-C11-C12-S13 -58°; C11-C12-S13-N14 79°	0.080
4	C1-C2-C4-C5 -123°; N8-C9-S10-C11 90°; C9-S10-C11-C12 -65°; S10-C11-C12-S13 -59°; C11-C12-S13-N14 77°	0.134
5	C1-C2-C4-C5 -64°; N8-C9-S10-C11 106°; C9-S10-C11-C12 162°; S10-C11-C12-S13 -72°; C11-C12-S13-N14 78°	0.168